Bond dissociation enthalpy by substituent (calculated, isolated molecules, 298.15 K, ±0.6 kcal/mol):

substituent: molecule; product; bond dissociation enthalpy (kcal/mol)
carbamoyl: CC(C)(C)c1cc(C(N)=O)ccn1; CC(C)(C)c1[c]c(C(N)=O)ccn1 + [H]; 109.9
tert-butyl: CC(C)(C)c1ccnc(C(C)(C)C)c1; CC(C)(C)c1[c]c(C(C)(C)C)ncc1 + [H]; 110.4
cyclopropyl: CC(C)(C)c1cc(C2CC2)ccn1; CC(C)(C)c1[c]c(C2CC2)ccn1 + [H]; 111.0
methylthio: CSc1ccnc(C(C)(C)C)c1; CSc1[c]c(C(C)(C)C)ncc1 + [H]; 111.1
aminomethyl: CC(C)(C)c1cc(CN)ccn1; CC(C)(C)c1[c]c(CN)ccn1 + [H]; 111.5
methyl: Cc1ccnc(C(C)(C)C)c1; Cc1[c]c(C(C)(C)C)ncc1 + [H]; 111.6
mercapto: CC(C)(C)c1cc(S)ccn1; CC(C)(C)c1[c]c(S)ccn1 + [H]; 111.8
acetamido: CC(=O)Nc1ccnc(C(C)(C)C)c1; CC(=O)Nc1[c]c(C(C)(C)C)ncc1 + [H]; 111.9
methoxycarbonyl: COC(=O)c1ccnc(C(C)(C)C)c1; COC(=O)c1[c]c(C(C)(C)C)ncc1 + [H]; 112.8
bromo: CC(C)(C)c1cc(Br)ccn1; CC(C)(C)c1[c]c(Br)ccn1 + [H]; 113.0
methylsulfonyl: CC(C)(C)c1cc(S(C)(=O)=O)ccn1; CC(C)(C)c1[c]c(S(C)(=O)=O)ccn1 + [H]; 113.2
cyano: CC(C)(C)c1cc(C#N)ccn1; CC(C)(C)c1[c]c(C#N)ccn1 + [H]; 113.5